Bond dissociation enthalpy by substituent (computed, isolated molecules, 298.15 K, ±0.6 kcal/mol):

| substituent | molecule | product | bond dissociation enthalpy (kcal/mol) |
| --- | --- | --- | --- |
| ethyl | CCc1cccc2ccc(-c3ccccc3)cc12 | CCc1cccc2[c]cc(-c3ccccc3)cc12 + [H] | 112.9 |
| methyl | Cc1cccc2ccc(-c3ccccc3)cc12 | Cc1cccc2[c]cc(-c3ccccc3)cc12 + [H] | 112.9 |
| hydroxymethyl | OCc1cccc2ccc(-c3ccccc3)cc12 | OCc1cccc2[c]cc(-c3ccccc3)cc12 + [H] | 112.9 |
| methylthio | CSc1cccc2ccc(-c3ccccc3)cc12 | CSc1cccc2[c]cc(-c3ccccc3)cc12 + [H] | 113.0 |
| H | c1ccc(-c2ccc3ccccc3c2)cc1 | [c]1cc(-c2ccccc2)cc2ccccc12 + [H] | 113.0 |
| formyl | O=Cc1cccc2ccc(-c3ccccc3)cc12 | O=Cc1cccc2[c]cc(-c3ccccc3)cc12 + [H] | 113.0 |
| methoxy | COc1cccc2ccc(-c3ccccc3)cc12 | COc1cccc2[c]cc(-c3ccccc3)cc12 + [H] | 113.1 |
| chloro | Clc1cccc2ccc(-c3ccccc3)cc12 | Clc1cccc2[c]cc(-c3ccccc3)cc12 + [H] | 113.2 |

| substituent | molecule | product | bond dissociation enthalpy (kcal/mol) |
| --- | --- | --- | --- |
| ethyl | CCCNC(=O)c1cccc(C=O)c1 | CCCN[C]=O + O=Cc1c[c]ccc1 | 101.3 |
| amino | NCNC(=O)c1cccc(C=O)c1 | NCN[C]=O + O=Cc1c[c]ccc1 | 101.4 |
| methyl | CCNC(=O)c1cccc(C=O)c1 | CCN[C]=O + O=Cc1c[c]ccc1 | 101.4 |
| methoxycarbonyl | COC(=O)CNC(=O)c1cccc(C=O)c1 | COC(=O)CN[C]=O + O=Cc1c[c]ccc1 | 102.1 |
| chloro | O=Cc1cccc(C(=O)NCCl)c1 | O=Cc1c[c]ccc1 + O=[C]NCCl | 102.1 |
| hydroxymethyl | O=Cc1cccc(C(=O)NCCO)c1 | O=Cc1c[c]ccc1 + O=[C]NCCO | 102.1 |
| bromo | O=Cc1cccc(C(=O)NCBr)c1 | O=Cc1c[c]ccc1 + O=[C]NCBr | 102.4 |
| methylsulfonyl | CS(=O)(=O)CNC(=O)c1cccc(C=O)c1 | CS(=O)(=O)CN[C]=O + O=Cc1c[c]ccc1 | 102.9 |

| substituent | molecule | product | bond dissociation enthalpy (kcal/mol) |
| --- | --- | --- | --- |
| 4-aminophenyl | CC(C)C(O)(O)Cc1ccc(N)cc1 | CC(C)C([O])(O)Cc1ccc(N)cc1 + [H] | 106.0 |
| H | CC(C)C(C)(O)O | CC(C)C(C)([O])O + [H] | 106.2 |
| phenyl | CC(C)C(O)(O)Cc1ccccc1 | CC(C)C([O])(O)Cc1ccccc1 + [H] | 106.4 |
| propynyl | CC#CCC(O)(O)C(C)C | CC#CCC([O])(O)C(C)C + [H] | 106.8 |
| 4-(trifluoromethyl)phenyl | CC(C)C(O)(O)Cc1ccc(C(F)(F)F)cc1 | CC(C)C([O])(O)Cc1ccc(C(F)(F)F)cc1 + [H] | 107.1 |
| aminomethyl | CC(C)C(O)(O)CCN | CC(C)C([O])(O)CCN + [H] | 107.5 |
| formyl | CC(C)C(O)(O)CC=O | CC(C)C([O])(O)CC=O + [H] | 107.6 |